**Conformers (computed, isolated molecules, atoms numbered as in the SMILES, hydrogens last, ±0.4 kJ/mol)**

**CC(=O)N(c1noc(CN)c1F)S(=O)(=O)c1[nH]nnc1F**

conformer: shape | ΔE (kJ/mol)
- 1: C1-C2-N4-C5 -174°; C2-N4-C5-N6 110°; O7-C8-C9-N10 70°; C8-C9-N10-H27 -60°; C2-N4-S13-O14 32°; hydrogen bond N17-H···N6 2.07 Å | 0.00
- 2: C1-C2-N4-C5 20°; C2-N4-C5-N6 60°; O7-C8-C9-N10 71°; C8-C9-N10-H27 -60°; C2-N4-S13-O14 50°; hydrogen bond N17-H···O3 2.19 Å | 0.22
- 3: C1-C2-N4-C5 -6°; C2-N4-C5-N6 73°; O7-C8-C9-N10 -67°; C8-C9-N10-H27 59°; C2-N4-S13-O14 177°; hydrogen bond N17-H···O3 2.21 Å | 2.91
- 4: C1-C2-N4-C5 -174°; C2-N4-C5-N6 110°; O7-C8-C9-N10 -65°; C8-C9-N10-H27 -175°; C2-N4-S13-O14 33°; hydrogen bond N17-H···N6 2.07 Å | 5.00
- 5: C1-C2-N4-C5 8°; C2-N4-C5-N6 -74°; O7-C8-C9-N10 -69°; C8-C9-N10-H27 -176°; C2-N4-S13-O14 51°; hydrogen bond N17-H···O3 2.20 Å | 7.59

**CC(=O)C[C@@H]1C[N@@]1Cl**

- 1: C1-C2-C4-C5 -84°; C2-C4-C5-C6 153° | 0.00
- 2: C1-C2-C4-C5 101°; C2-C4-C5-C6 35° | 0.23
- 3: C1-C2-C4-C5 175°; C2-C4-C5-C6 -91° | 0.49
- 4: C1-C2-C4-C5 -127°; C2-C4-C5-C6 156° | 2.09

**C#C[C@@H]1CO[C@@H](ON=O)C1**

- 1: O5-C6-O7-N8 -86°; C6-O7-N8-O9 176° | 0.00
- 2: O5-C6-O7-N8 -85°; C6-O7-N8-O9 175° | 3.76
- 3: O5-C6-O7-N8 69°; C6-O7-N8-O9 -177° | 10.38
- 4: O5-C6-O7-N8 61°; C6-O7-N8-O9 -177° | 13.73

**C#C[C@@H]1CO[C@H](ON=O)C1**

- 1: O5-C6-O7-N8 83°; C6-O7-N8-O9 -175° | 0.00
- 2: O5-C6-O7-N8 -62°; C6-O7-N8-O9 177° | 10.36

**NC[C@@H](N)C(=O)NCC(=O)O**

- 1: H12-N1-C2-C3 -81°; N1-C2-C3-N4 -57°; C2-C3-N4-H17 32°; C2-C3-C5-O6 42°; C3-C5-N7-C8 -175°; hydrogen bond N7-H···N4 2.11 Å; hydrogen bond O11-H···O6 1.73 Å | 0.00
- 2: H12-N1-C2-C3 -166°; N1-C2-C3-N4 61°; C2-C3-N4-H17 -40°; C2-C3-C5-O6 74°; C3-C5-N7-C8 -178° | 8.28
- 3: H12-N1-C2-C3 -67°; N1-C2-C3-N4 170°; C2-C3-N4-H17 -88°; C2-C3-C5-O6 -149°; C3-C5-N7-C8 168°; hydrogen bond N4-H···O6 2.15 Å; hydrogen bond N7-H···N1 1.99 Å | 12.72
- 4: H12-N1-C2-C3 -164°; N1-C2-C3-N4 60°; C2-C3-N4-H17 56°; C2-C3-C5-O6 27°; C3-C5-N7-C8 168°; hydrogen bond N7-H···N4 2.14 Å | 13.05
- 5: H12-N1-C2-C3 168°; N1-C2-C3-N4 162°; C2-C3-N4-H17 178°; C2-C3-C5-O6 -125°; C3-C5-N7-C8 -170°; hydrogen bond N7-H···N1 2.02 Å | 17.07